**Tautomeric equilibria, calculated (isolated molecules, 298.15 K, machine-learned potential, ±1.4 kJ/mol)**

{"tautomer_a": "CCc1nnn[nH]1", "tautomer_b": "CCc1nn[nH]n1", "delta_h_a_to_b_kj_per_mol": -6.5, "delta_g_a_to_b_kj_per_mol": -6.1, "b_at_equilibrium": 92}